# Enthalpies of isomers (calculated, gas phase, 298.15 K, from a machine-learned potential, ±1.1 kJ/mol)

## C5H11F2NOSi

| isomer | enthalpy above the lowest of these (kJ/mol) |
| --- | --- |
| CN(C[SiH3])C(=O)CC(F)F | 0 |
| CO/C(CC(F)F)=N/C[SiH3] | 66 |

## C11H12N2O3

| isomer | enthalpy above the lowest of these (kJ/mol) |
| --- | --- |
| CC(=O)N[C@@H]1COC(=O)[C@@H]1c1ccncc1 | 0 |
| CC(=O)N[C@@H]1COC(=O)[C@H]1c1ccncc1 | 3 |

## C14H20N2O

| isomer | enthalpy above the lowest of these (kJ/mol) |
| --- | --- |
| c1ccc(CO[C@@H]2CCN[C@H]3CCN[C@@H]32)cc1 | 10 |
| c1ccc(CO[C@@H]2CCN[C@H]3CCN[C@H]32)cc1 | 10 |
| c1ccc(CO[C@@H]2CCN[C@@H]3CCN[C@@H]32)cc1 | 0 |
| c1ccc(CO[C@@H]2CCN[C@@H]3CCN[C@H]32)cc1 | 8 |